Computed proton affinities of C=CCC(=O)N(C)CCO (isolated molecules, 298.15 K, ±2 kJ/mol)

ion formed,atom,proton affinity (kJ/mol)
C=CCC(=[OH+])N(C)CCO,O,940.5